Calculated positions (Å) and forces (kcal/mol/Å, ±0.2), distorted molecules. Atoms in the order of the SMILES, hydrogens last

C/C(=C\CN)c1ccco1

Energy above the relaxed shape: 241.6 kcal/mol

C1: at (-1.436, 0.827, -0.704); force (-84.5, -113.6, 20.1)
C2: at (-0.463, 0.174, -0.049); force (176.5, -4.0, 119.0)
C3: at (0.347, 0.709, 0.919); force (-222.9, 178.9, -61.1)
C4: at (0.174, 2.207, 1.540); force (60.5, -42.5, -60.6)
N5: at (1.551, 3.087, 1.202); force (-545.0, 365.3, -181.7)
C6: at (-0.035, -1.084, -0.476); force (-115.7, -127.5, -110.5)
C7: at (-0.829, -1.915, -1.385); force (325.5, -89.3, 244.7)
C8: at (-0.119, -3.387, -1.195); force (-4.1, 203.0, 54.2)
C9: at (0.955, -3.058, -0.408); force (-43.6, -193.0, -78.7)
O10: at (0.792, -1.971, 0.086); force (68.1, 214.3, 132.4)
H11: at (-1.673, 1.689, -0.460); force (-32.1, 187.6, 67.0)
H12: at (-2.332, 0.296, -0.510); force (-31.9, -18.0, -4.2)
H13: at (-1.352, 0.862, -1.654); force (20.5, -5.6, -154.7)
H14: at (1.105, 0.339, 1.227); force (210.3, -125.6, 85.5)
H15: at (-0.003, 2.174, 2.573); force (6.3, 0.2, 33.7)
H16: at (-0.726, 2.534, 1.086); force (-6.9, 31.3, -11.7)
H17: at (2.082, 2.618, 1.440); force (485.6, -414.3, 258.6)
H18: at (1.633, 2.808, 0.275); force (-8.5, 11.5, -68.3)
H19: at (-1.513, -1.864, -1.929); force (-241.3, 39.8, -188.9)
H20: at (-0.290, -4.007, -1.896); force (-21.4, -114.5, -98.5)
H21: at (1.668, -3.785, -0.027); force (4.7, 16.1, 3.5)

C[S@@](=O)/C=C\OCS

Energy above the relaxed shape: 26.3 kcal/mol

C1: at (0.254, -0.376, -2.457); force (77.4, -39.9, -16.3)
S2: at (-1.154, -0.804, -1.624); force (-88.9, 2.1, -7.1)
O3: at (-1.797, -1.985, -2.298); force (18.2, 14.5, 8.9)
C4: at (-0.500, -1.369, -0.159); force (31.2, -18.8, 90.8)
C5: at (-0.210, -0.597, 0.977); force (-67.7, 27.3, -208.8)
O6: at (-0.284, 0.768, 0.778); force (-3.3, -30.4, 7.5)
C7: at (-0.197, 1.454, 1.972); force (84.1, 74.3, -61.6)
S8: at (1.519, 1.503, 2.665); force (3.0, 4.3, -9.7)
H9: at (0.907, -1.322, -2.519); force (-18.5, 31.4, -4.0)
H10: at (0.810, 0.359, -1.892); force (0.3, 7.2, 4.2)
H11: at (0.043, -0.013, -3.447); force (-6.8, 2.1, -6.8)
H12: at (-0.441, -2.486, -0.094); force (0.4, 26.7, -1.0)
H13: at (0.207, -0.941, 1.774); force (52.2, -46.6, 116.4)
H14: at (-0.769, 1.092, 2.694); force (-60.7, -36.7, 71.7)
H15: at (-0.399, 2.501, 1.743); force (-9.8, -6.5, 3.4)
H16: at (2.073, 2.290, 1.688); force (-11.2, -11.2, 12.4)

O=C(/C=C\[C@@H](O)[C@@H]1CO1)Cc1ccccc1

Energy above the relaxed shape: 60.4 kcal/mol

O1: at (-0.539, 0.730, -1.830); force (-1.2, 2.4, 2.7)
C2: at (-0.629, 0.959, -0.637); force (-1.7, -1.5, -4.8)
C3: at (0.552, 1.046, 0.250); force (2.7, 0.6, -0.4)
C4: at (1.809, 1.210, -0.183); force (-1.0, -4.4, 2.1)
C5: at (2.279, 1.294, -1.602); force (22.2, 54.9, 24.2)
O6: at (3.512, 1.986, -1.586); force (21.6, 46.6, 11.0)
C7: at (2.734, 0.066, -2.123); force (-306.6, -92.3, -48.2)
C8: at (3.690, -0.843, -1.973); force (119.4, -58.7, 36.6)
O9: at (3.452, -0.158, -3.217); force (68.4, 23.2, -46.3)
C10: at (-1.978, 1.157, 0.029); force (0.2, 0.5, 0.6)
C11: at (-2.267, 0.016, 0.972); force (-0.3, -0.8, 0.6)
C12: at (-2.324, 0.212, 2.350); force (0.0, 0.0, -0.2)
C13: at (-2.568, -0.855, 3.210); force (-0.2, -0.3, -0.5)
C14: at (-2.753, -2.134, 2.696); force (0.2, 0.7, -0.7)
C15: at (-2.695, -2.339, 1.321); force (0.1, 0.6, 1.0)
C16: at (-2.452, -1.272, 0.466); force (0.2, 0.3, -0.6)
H17: at (0.361, 1.017, 1.315); force (0.5, 0.5, -0.5)
H18: at (2.606, 1.302, 0.545); force (0.2, 0.2, -0.4)
H19: at (1.544, 1.820, -2.215); force (1.1, -9.5, -3.8)
H20: at (3.938, 1.782, -2.427); force (1.4, 5.1, 0.9)
H21: at (1.537, -0.618, -2.407); force (63.7, 41.0, 27.3)
H22: at (4.471, -0.406, -1.365); force (23.7, -10.8, -8.6)
H23: at (3.675, -1.921, -2.048); force (-14.3, 2.6, 7.4)
H24: at (-1.969, 2.098, 0.582); force (-0.1, -0.2, 0.0)
H25: at (-2.726, 1.217, -0.759); force (0.1, -0.1, -0.1)
H26: at (-2.186, 1.207, 2.753); force (0.0, 0.1, 0.2)
H27: at (-2.616, -0.687, 4.276); force (0.1, 0.1, 0.3)
H28: at (-2.943, -2.963, 3.362); force (-0.1, -0.4, 0.3)
H29: at (-2.839, -3.330, 0.916); force (-0.1, -0.4, -0.4)
H30: at (-2.402, -1.433, -0.604); force (0.0, -0.1, 0.2)

C[C@H]1C=C[C@H](CC#N)C=C1

Energy above the relaxed shape: 212.3 kcal/mol

C1: at (1.290, -2.163, 1.577); force (-32.5, -157.6, -143.1)
C2: at (0.281, -1.686, 0.534); force (131.0, 119.4, 63.0)
C3: at (-0.816, -0.954, 1.119); force (-41.1, 164.9, 8.3)
C4: at (-1.116, 0.504, 0.908); force (156.2, -139.8, -61.9)
C5: at (-0.263, 1.483, 0.011); force (-171.9, -308.2, -168.9)
C6: at (-1.270, 1.890, -1.222); force (-81.8, -119.7, 82.7)
C7: at (-0.778, 2.751, -2.076); force (219.1, 236.0, -238.8)
N8: at (-0.020, 3.515, -2.836); force (-144.0, -137.3, 137.4)
C9: at (0.704, 0.422, -0.922); force (32.8, -68.7, 84.4)
C10: at (1.032, -1.069, -0.621); force (-180.0, 261.2, 75.5)
H11: at (0.849, -2.893, 2.171); force (-32.0, -34.9, 26.6)
H12: at (1.768, -1.680, 2.237); force (72.5, 123.4, 93.8)
H13: at (2.109, -2.854, 1.091); force (-30.8, 33.8, 9.2)
H14: at (-0.185, -2.252, -0.035); force (-92.1, -178.4, -87.7)
H15: at (-1.431, -1.489, 1.871); force (7.5, 10.5, -15.6)
H16: at (-1.781, 0.844, 1.507); force (-107.4, 57.1, 83.7)
H17: at (0.327, 2.111, 0.301); force (135.0, 171.9, 84.8)
H18: at (-1.884, 0.996, -1.902); force (50.9, 41.7, 53.4)
H19: at (-2.086, 2.361, -0.735); force (-27.8, 11.7, 12.6)
H20: at (1.458, 1.074, -1.379); force (-6.6, -17.7, -17.7)
H21: at (1.813, -1.292, -1.089); force (143.1, -69.2, -81.8)

Nc1ccc(C(=S)Cc2ccc(Cl)cc2)cc1

Energy above the relaxed shape: 215.9 kcal/mol

N1: at (-4.299, 1.304, -1.372); force (110.7, -332.1, 160.9)
C2: at (-3.015, 1.093, -0.567); force (-129.1, 52.2, -90.3)
C3: at (-2.598, 2.386, -0.085); force (11.4, -113.2, -9.1)
C4: at (-1.512, 2.242, 0.589); force (194.9, 37.0, 142.0)
C5: at (-0.722, 0.979, 0.966); force (-64.6, 76.6, -42.3)
C6: at (0.512, 0.925, 1.721); force (-164.9, 416.3, -29.9)
S7: at (1.189, 2.333, 2.472); force (-17.7, -26.2, -27.7)
C8: at (0.995, -0.135, 1.949); force (261.8, -522.5, 106.7)
C9: at (1.797, -0.883, 0.621); force (-51.3, 126.1, 98.6)
C10: at (2.484, -0.104, -0.201); force (52.1, 72.7, -70.8)
C11: at (3.115, -0.550, -1.401); force (-17.2, 35.2, 92.9)
C12: at (3.126, -1.928, -1.572); force (-22.5, 35.7, -17.6)
Cl13: at (3.754, -2.361, -3.041); force (27.6, -35.3, -49.2)
C14: at (2.358, -2.737, -0.801); force (-10.0, 67.7, 76.4)
C15: at (1.740, -2.124, 0.424); force (21.6, -202.1, -105.6)
C16: at (-1.303, -0.104, 0.451); force (-37.9, -141.3, -63.2)
C17: at (-2.527, -0.188, -0.463); force (156.9, 244.0, 146.7)
H18: at (-4.495, 1.984, -1.822); force (-50.9, 269.1, -150.3)
H19: at (-4.310, 0.506, -2.039); force (-11.5, 18.0, 18.7)
H20: at (-2.938, 3.327, -0.203); force (-45.2, 55.6, -21.7)
H21: at (-0.882, 3.144, 1.155); force (-46.4, -42.3, -40.9)
H22: at (0.427, -1.143, 2.235); force (-1.4, 56.8, -16.4)
H23: at (1.885, -0.375, 2.759); force (-45.8, 41.0, -39.7)
H24: at (2.538, 0.954, 0.085); force (1.4, -4.8, -11.6)
H25: at (3.638, 0.250, -1.908); force (3.4, -17.1, -15.0)
H26: at (2.202, -3.739, -0.982); force (-2.7, -44.7, -9.2)
H27: at (1.258, -2.936, 0.886); force (-24.1, -2.8, 33.8)
H28: at (-0.844, -1.166, 0.543); force (-13.1, 45.7, 4.8)
H29: at (-2.967, -0.927, -0.802); force (-85.2, -165.4, -70.9)

C=CCC/C(O)=C/CC(C)=O

Energy above the relaxed shape: 125.4 kcal/mol

C1: at (0.436, 3.306, -1.107); force (-104.2, -14.3, 92.7)
C2: at (-0.469, 2.543, -1.689); force (-40.2, -41.0, -58.6)
C3: at (-1.817, 2.001, -1.235); force (356.0, -59.3, 323.2)
C4: at (-1.701, 0.496, -0.888); force (-84.8, 39.4, 107.2)
C5: at (-0.655, 0.071, 0.037); force (-39.5, 62.1, 87.2)
O6: at (-0.801, 0.560, 1.414); force (16.6, -17.9, -67.7)
C7: at (0.281, -0.730, -0.316); force (100.0, -45.4, 27.8)
C8: at (1.596, -1.063, 0.600); force (-148.3, -305.9, -144.5)
C9: at (1.049, -2.032, 1.660); force (2.1, 92.1, 53.5)
C10: at (1.137, -3.449, 1.520); force (53.5, -91.0, 28.9)
O11: at (0.572, -1.501, 2.680); force (6.7, -19.7, -24.1)
H12: at (0.316, 3.735, -0.081); force (-2.4, -12.5, -23.3)
H13: at (1.220, 3.569, -1.604); force (110.7, 32.6, -64.5)
H14: at (-0.297, 2.114, -2.711); force (13.5, 18.3, 15.3)
H15: at (-1.776, 2.470, -0.031); force (-23.3, -19.5, -73.8)
H16: at (-2.543, 2.211, -1.635); force (-305.7, 94.9, -179.8)
H17: at (-1.622, 0.023, -1.737); force (13.8, -69.2, -102.9)
H18: at (-2.679, 0.063, -0.342); force (35.8, 31.0, -32.7)
H19: at (-0.120, 0.066, 1.917); force (-12.6, 4.1, 3.0)
H20: at (0.245, -1.133, -1.278); force (4.6, -11.1, -31.6)
H21: at (1.842, -0.266, 0.901); force (100.3, 246.0, 104.3)
H22: at (2.238, -1.720, -0.044); force (0.7, 34.4, 10.5)
H23: at (2.231, -3.858, 1.474); force (-32.8, 29.4, 5.3)
H24: at (0.827, -3.766, 0.569); force (-22.2, -10.0, -31.1)
H25: at (0.699, -4.108, 2.337); force (1.9, 32.3, -24.0)